## Calculated conformers (isolated molecules, atoms numbered as in the SMILES, hydrogens last, machine-learned potential, ±0.1 kcal/mol)

### CC(C)c1cccc(S(=O)(=O)NCN)c1

conformer: shape, ΔE (kcal/mol)
- 1: C1-C2-C4-C5 -118°; C7-C8-S9-O10 -25°; C8-S9-N12-C13 64°; S9-N12-C13-N14 152°; N12-C13-N14-H29 -55°, 0.00
- 2: C1-C2-C4-C5 -118°; C7-C8-S9-O10 -158°; C8-S9-N12-C13 -64°; S9-N12-C13-N14 -155°; N12-C13-N14-H29 -66°, 0.13
- 3: C1-C2-C4-C5 63°; C7-C8-S9-O10 -25°; C8-S9-N12-C13 63°; S9-N12-C13-N14 154°; N12-C13-N14-H29 65°, 0.19
- 4: C1-C2-C4-C5 63°; C7-C8-S9-O10 -22°; C8-S9-N12-C13 -63°; S9-N12-C13-N14 -156°; N12-C13-N14-H29 -66°, 0.25
- 5: C1-C2-C4-C5 -118°; C7-C8-S9-O10 -155°; C8-S9-N12-C13 -62°; S9-N12-C13-N14 -171°; N12-C13-N14-H29 73°, 0.45

### c1cc2nnn(Cc3ccsc3)c2nn1

- 1: N5-N6-C7-C8 -94°; N6-C7-C8-C9 -75°, 0.00
- 2: N5-N6-C7-C8 93°; N6-C7-C8-C9 -76°, 0.03
- 3: N5-N6-C7-C8 92°; N6-C7-C8-C9 -85°, 0.03